Tautomeric equilibria, computed (gas phase, 298.15 K, ±1.9 kJ/mol):

tautomer A	tautomer B	ΔH (A to B) (kJ/mol)	ΔG (A to B) (kJ/mol)
O=[N+]([O-])CC=NCC1CC1	[O-][N+](O)=CC=NCC1CC1	23	28
O=[N+]([O-])CC=NCC1CC1	[O-][N+](O)=C=CNCC1CC1	158	157
O=[N+]([O-])CC=NCC1CC1	O=[N+]([O-])C=CNCC1CC1	-25	-23
O=[N+]([O-])CC=NCF	[O-][N+](O)=CC=NCF	20	25
O=[N+]([O-])CC=NCF	O=[N+]([O-])C=CNCF	-25	-22
O=[N+]([O-])CC=NCF	[O-][N+](O)=C=CNCF	165	161
O=[N+]([O-])CC=NCc1ccccc1	O=[N+]([O-])C=CNCc1ccccc1	-25	-21
O=[N+]([O-])CC=NCc1ccccc1	[O-][N+](O)=C=CNCc1ccccc1	159	156
O=[N+]([O-])CC=NCc1ccccc1	[O-][N+](O)=CC=NCc1ccccc1	22	26
O=[N+]([O-])CN=CCC(F)(F)F	[O-][N+](O)=CN=CCC(F)(F)F	31	34